Relaxed molecules: calculated positions (bohr); atoms in the order of the SMILES, hydrogens last

# Cl/C=C\c1cccs1

atom  x (bohr)  y (bohr)  z (bohr)
Cl1   3.332     5.209     -1.209
C2    1.137     3.773     -3.130
C3    -0.139    1.678     -2.530
C4    -0.061    0.131     -0.277
C5    -1.495    -2.017    0.051
C6    -1.095    -3.209    2.410
C7    0.639     -1.949    3.850
S8    1.790     0.674     2.358
H9    0.865     4.729     -4.908
H10   -1.454    1.021     -3.955
H11   -2.783    -2.694    -1.379
H12   -2.041    -4.912    3.010
H13   1.303     -2.427    5.713

# C=C[C@@H](C)C[C@H](C=C)C(=O)OC

atom  x (bohr)  y (bohr)  z (bohr)
C1    0.953     4.873     -1.928
C2    0.351     2.809     -3.237
C3    -1.675    0.963     -2.516
C4    -3.585    0.677     -4.659
C5    -0.536    -1.614    -1.855
C6    1.141     -1.566    0.502
C7    2.297     -4.115    0.982
C8    4.777     -4.543    1.025
C9    -0.450    -0.863    2.774
O10   -2.416    -1.869    3.338
O11   0.597     1.010     4.124
C12   -0.802    1.712     6.333
H13   -0.023    5.344     -0.193
H14   2.434     6.135     -2.546
H15   1.374     2.379     -4.965
H16   -2.658    1.695     -0.851
H17   -4.440    2.489     -5.132
H18   -5.081    -0.637    -4.133
H19   -2.661    -0.052    -6.353
H20   -2.057    -2.974    -1.550
H21   0.595     -2.295    -3.446
H22   2.629     -0.160    0.294
H23   0.977     -5.652    1.282
H24   6.119     -3.026    0.739
H25   5.522     -6.416    1.347
H26   -0.973    0.111     7.607
H27   -2.681    2.356     5.812
H28   0.270     3.222     7.206